Conformers of C[C@H](CS(N)(=O)=O)[C@H]1C[C@H]([C@H](O)c2nn[nH]n2)c2sncc21 (computed, isolated molecules, atoms numbered as in the SMILES, hydrogens last, ±0.4 kJ/mol)

conformer,shape,ΔE (kJ/mol)
1,C1-C2-C3-S4 176°; C2-C3-S4-N5 -166°; C3-S4-N5-H29 -122°; C1-C2-C8-C9 -55°; C9-C10-C11-O12 -58°,0.0
2,C1-C2-C3-S4 89°; C2-C3-S4-N5 177°; C3-S4-N5-H29 121°; C1-C2-C8-C9 64°; C9-C10-C11-O12 -50°,0.8
3,C1-C2-C3-S4 153°; C2-C3-S4-N5 -63°; C3-S4-N5-H29 -112°; C1-C2-C8-C9 -77°; C9-C10-C11-O12 71°; hydrogen bond O12-H···N17 2.26 Å,2.6
4,C1-C2-C3-S4 71°; C2-C3-S4-N5 170°; C3-S4-N5-H29 123°; C1-C2-C8-C9 70°; C9-C10-C11-O12 -58°,4.9
5,C1-C2-C3-S4 171°; C2-C3-S4-N5 83°; C3-S4-N5-H29 -119°; C1-C2-C8-C9 -58°; C9-C10-C11-O12 -58°,5.2